**Computed enthalpies of isomers (gas phase, 298.15 K, ±0.3 kcal/mol)**

C10H11ClO2S

| isomer | relative enthalpy (kcal/mol) |
| --- | --- |
| C[S@](=O)CO/C=C/c1ccc(Cl)cc1 | 0.4 |
| C[S@](=O)CO/C=C\c1ccc(Cl)cc1 | 0.0 |

C14H27ClFNO5P2

| isomer | relative enthalpy (kcal/mol) |
| --- | --- |
| COC(=O)ON[C@]1(CO)[C@@H](OC)C[C@H](P(C)C)[C@H](P(C)C)[C@@]1(F)Cl | 3.2 |
| COC(=O)ON[C@]1(CO)[C@H](OC)C[C@H](P(C)C)[C@@H](P(C)C)[C@]1(F)Cl | 2.5 |
| COC(=O)ON[C@]1(CO)[C@H](OC)C[C@@H](P(C)C)[C@H](P(C)C)[C@@]1(F)Cl | 1.1 |
| COC(=O)ON[C@]1(CO)[C@H](OC)C[C@@H](P(C)C)[C@H](P(C)C)[C@]1(F)Cl | 0.0 |